Relaxed molecules: calculated positions (Å); atoms in the order of the SMILES, hydrogens last

26
C9H14O3
C -3.174 -0.418 -1.703
C -2.158 0.645 -1.404
O -2.014 1.667 -2.024
O -1.416 0.304 -0.334
C -0.380 1.240 0.051
C -0.086 0.956 1.512
C 0.527 -0.427 1.710
C 1.780 -0.590 0.841
C 2.390 -1.942 1.087
O 2.623 -2.760 0.230
C 1.467 -0.342 -0.626
C 0.848 1.038 -0.824
H -3.774 -0.116 -2.553
H -3.805 -0.579 -0.833
H -2.665 -1.355 -1.919
H -0.775 2.245 -0.081
H 0.611 1.719 1.868
H -1.004 1.055 2.092
H 0.772 -0.581 2.762
H -0.202 -1.190 1.430
H 2.520 0.143 1.191
H 2.615 -2.167 2.148
H 0.779 -1.114 -0.973
H 2.372 -0.443 -1.224
H 0.575 1.200 -1.865
H 1.573 1.812 -0.558

Bonds of each atom but hydrogen, with their lengths:
C1: C2 1.501, H13 1.083, H14 1.087, H15 1.088
C2: C1 1.501, O3 1.204, O4 1.346
O3: C2 1.204
O4: C2 1.346, C5 1.448
C5: O4 1.448, C6 1.517, C12 1.521, H16 1.088
C6: C5 1.517, C7 1.526, H17 1.093, H18 1.090
C7: C6 1.526, C8 1.534, H19 1.091, H20 1.092
C8: C7 1.534, C9 1.504, C11 1.520, H21 1.099
C9: C8 1.504, O10 1.207, H22 1.108
O10: C9 1.207
C11: C8 1.520, C12 1.525, H23 1.091, H24 1.089
C12: C5 1.521, C11 1.525, H25 1.088, H26 1.093

Double bonds: C2=O3, C9=O10

C8 [C@@H]: H21, C9, C11 clockwise seen from C7

SMILES: CC(=O)O[C@H]1CC[C@@H](C=O)CC1

---

20
C4H10N2O4
C -1.340 0.068 1.797
O -0.738 -0.577 0.679
C 0.347 0.101 0.096
O 1.336 0.428 1.022
C 0.906 -0.882 -0.928
N 1.584 -1.934 -0.174
C -0.070 1.450 -0.493
N -1.238 1.294 -1.401
O -2.338 1.602 -0.972
O -1.015 0.852 -2.519
H -1.979 -0.675 2.263
H -1.952 0.912 1.480
H -0.583 0.396 2.507
H 1.859 -0.387 1.103
H 0.101 -1.236 -1.572
H 1.641 -0.366 -1.543
H 2.203 -2.464 -0.770
H 0.903 -2.576 0.210
H -0.365 2.131 0.297
H 0.740 1.865 -1.084

Bonds of each atom but hydrogen, with their lengths:
C1: O2 1.424, H11 1.085, H12 1.090, H13 1.088
O2: C1 1.424, C3 1.406
C3: O2 1.406, O4 1.394, C5 1.526, C7 1.530
O4: C3 1.394, H14 0.972
C5: C3 1.526, N6 1.461, H15 1.090, H16 1.088
N6: C5 1.461, H17 1.010, H18 1.012
C7: C3 1.530, N8 1.488, H19 1.084, H20 1.085
N8: C7 1.488, O9 1.220, O10 1.223
O9: N8 1.220
O10: N8 1.223

Double bond: N8=O9

SMILES: CO[C@@](O)(CN)C[N+](=O)[O-]